## Effects of one substituent, calculated (gas phase, 298.15 K, ±3 kJ/mol)

### Addition of methanol to the carbonyl group with CO

substituent	molecule	product	reaction enthalpy (kJ/mol)
hydroxy	O=C(CO)C(O)OC(F)(F)F	COC(O)(CO)C(O)OC(F)(F)F	-52
2-furyl	O=C(Cc1ccco1)C(O)OC(F)(F)F	COC(O)(Cc1ccco1)C(O)OC(F)(F)F	-50
methoxy	COCC(=O)C(O)OC(F)(F)F	COCC(O)(OC)C(O)OC(F)(F)F	-50
cyanomethyl	N#CCCC(=O)C(O)OC(F)(F)F	COC(O)(CCC#N)C(O)OC(F)(F)F	-42
methyl	CCC(=O)C(O)OC(F)(F)F	CCC(O)(OC)C(O)OC(F)(F)F	-42
H	CC(=O)C(O)OC(F)(F)F	COC(C)(O)C(O)OC(F)(F)F	-37

### Bond dissociation enthalpy

substituent	molecule	product	bond dissociation enthalpy (kJ/mol)
trimethylsilyl	C[Si](C)(C)CCC#N	C[Si](C)(C)C[CH]C#N + [H]	373
methylthio	CSCCC#N	CSC[CH]C#N + [H]	382
methylsulfinyl	CS(=O)CCC#N	CS(=O)C[CH]C#N + [H]	383
tert-butyl	CC(C)(C)CCC#N	CC(C)(C)C[CH]C#N + [H]	384
methylsulfonyl	CS(=O)(=O)CCC#N	CS(=O)(=O)C[CH]C#N + [H]	387
bromo	N#CCCBr	N#C[CH]CBr + [H]	387
dimethylamino	CN(C)CCC#N	CN(C)C[CH]C#N + [H]	387
carbamoyl	N#CCCC(N)=O	N#C[CH]CC(N)=O + [H]	391
4-fluorophenyl	N#CCCc1ccc(F)cc1	N#C[CH]Cc1ccc(F)cc1 + [H]	391
allyl	C=CCCCC#N	C=CCC[CH]C#N + [H]	391
oxiranyl	N#CCCC1CO1	N#C[CH]CC1CO1 + [H]	391
propargyl	C#CCCCC#N	C#CCC[CH]C#N + [H]	392
4-nitrophenyl	N#CCCc1ccc([N+](=O)[O-])cc1	N#C[CH]Cc1ccc([N+](=O)[O-])cc1 + [H]	392
difluoromethyl	N#CCCC(F)F	N#C[CH]CC(F)F + [H]	392
2-furyl	N#CCCc1ccco1	N#C[CH]Cc1ccco1 + [H]	393
chloro	N#CCCCl	N#C[CH]CCl + [H]	393
nitro	N#CCC[N+](=O)[O-]	N#C[CH]C[N+](=O)[O-] + [H]	393
propynyl	CC#CCCC#N	CC#CC[CH]C#N + [H]	394
methoxy	COCCC#N	COC[CH]C#N + [H]	394
acetamido	CC(=O)NCCC#N	CC(=O)NC[CH]C#N + [H]	399

### Loss of hydrogen from the alcohol

substituent	molecule	product	reaction enthalpy (kJ/mol)
amino	CC(=O)OC(O)C(=O)OCN	CC(=O)OC(=O)C(=O)OCN + [H][H]	77
tert-butyl	CC(=O)OC(O)C(=O)OCC(C)(C)C	CC(=O)OC(=O)C(=O)OCC(C)(C)C + [H][H]	78
phenyl	CC(=O)OC(O)C(=O)OCc1ccccc1	CC(=O)OC(=O)C(=O)OCc1ccccc1 + [H][H]	78
ethyl	CCCOC(=O)C(O)OC(C)=O	CCCOC(=O)C(=O)OC(C)=O + [H][H]	78
methoxy	COCOC(=O)C(O)OC(C)=O	COCOC(=O)C(=O)OC(C)=O + [H][H]	78
mercapto	CC(=O)OC(O)C(=O)OCS	CC(=O)OC(=O)C(=O)OCS + [H][H]	79
formyl	CC(=O)OC(O)C(=O)OCC=O	CC(=O)OC(=O)C(=O)OCC=O + [H][H]	79
methyl	CCOC(=O)C(O)OC(C)=O	CCOC(=O)C(=O)OC(C)=O + [H][H]	79
chloro	CC(=O)OC(O)C(=O)OCCl	CC(=O)OC(=O)C(=O)OCCl + [H][H]	79
fluoro	CC(=O)OC(O)C(=O)OCF	CC(=O)OC(=O)C(=O)OCF + [H][H]	79
bromo	CC(=O)OC(O)C(=O)OCBr	CC(=O)OC(=O)C(=O)OCBr + [H][H]	79
methylsulfonyl	CC(=O)OC(O)C(=O)OCS(C)(=O)=O	CC(=O)OC(=O)C(=O)OCS(C)(=O)=O + [H][H]	80
isopropyl	CC(=O)OC(O)C(=O)OCC(C)C	CC(=O)OC(=O)C(=O)OCC(C)C + [H][H]	81
carbamoyl	CC(=O)OC(O)C(=O)OCC(N)=O	CC(=O)OC(=O)C(=O)OCC(N)=O + [H][H]	81
methylthio	CSCOC(=O)C(O)OC(C)=O	CSCOC(=O)C(=O)OC(C)=O + [H][H]	81
vinyl	C=CCOC(=O)C(O)OC(C)=O	C=CCOC(=O)C(=O)OC(C)=O + [H][H]	81
trifluoromethyl	CC(=O)OC(O)C(=O)OCC(F)(F)F	CC(=O)OC(=O)C(=O)OCC(F)(F)F + [H][H]	82
ethynyl	C#CCOC(=O)C(O)OC(C)=O	C#CCOC(=O)C(=O)OC(C)=O + [H][H]	82
nitro	CC(=O)OC(O)C(=O)OC[N+](=O)[O-]	CC(=O)OC(=O)C(=O)OC[N+](=O)[O-] + [H][H]	83
cyano	CC(=O)OC(O)C(=O)OCC#N	CC(=O)OC(=O)C(=O)OCC#N + [H][H]	83